**Electron affinities of radicals, computed (gas phase, 298.15 K, ±2 kJ/mol)**

radical,anion,electron affinity (kJ/mol)
[CH2]C(=O)OC1CCCC(C(C)(C)C)C1,[CH2-]C(=O)OC1CCCC(C(C)(C)C)C1,176.7